Deprotonation enthalpies, computed (isolated molecules, 298.15 K, ±2 kJ/mol)

N#CCOC(=O)NCC1CC1

ion formed: atom, deprotonation enthalpy (kJ/mol)
- N#CCOC(=O)[N-]CC1CC1: N, 1457.0
- N#C[CH-]OC(=O)NCC1CC1: C, 1540.4

N#Cc1ccc(C=CC(=O)CC2CC2)cc1

- N#Cc1ccc(C=CC(=O)[CH-]C2CC2)cc1: C, 1451.0

OCc1cccnc1F

- [O-]Cc1cccnc1F: O, 1513.9

C#Cn1nnc(Br)n1

- [C-]#Cn1nnc(Br)n1: C, 1464.1

NCN1CCC(Br)CC1

- [NH-]CN1CCC(Br)CC1: N, 1607.2

C=C(C)C(CC(=O)OC)OC(C)=O

- C=C(C)C([CH-]C(=O)OC)OC(C)=O: C, 1498.3
- C=C(C)C(CC(=O)OC)OC([CH2-])=O: C, 1531.2